Calculated positions (Å), relaxed molecules. Atoms in no particular order

34
C12H20O2
H 2.174 -2.952 1.085
C 1.156 2.688 3.071
H 1.307 -0.272 -1.970
H -2.576 0.502 1.790
O 0.622 -1.582 1.009
C -1.557 -0.636 -3.107
H 0.570 -3.566 0.625
H 0.913 -3.158 2.321
H -1.933 0.181 -3.725
H 2.342 -0.608 1.592
H -1.514 -0.541 0.841
H 0.092 -2.067 -3.230
C -0.944 -0.082 -1.796
H -0.895 -0.871 -1.048
C 1.099 -2.880 1.280
H 0.129 -0.936 -4.594
H 2.580 1.810 1.808
H 1.139 -0.858 2.878
C 0.416 -0.018 -2.541
H 1.845 3.417 3.469
H 0.137 2.693 3.426
H 0.551 0.957 -3.012
C 1.267 -0.619 1.816
C 1.553 1.805 2.158
C -1.673 0.479 1.182
C -1.484 1.184 -1.235
O -0.630 0.864 2.082
H -2.141 2.435 0.302
H -1.606 1.988 -1.957
H -2.324 -1.403 -3.025
H 0.649 0.905 0.463
C -0.137 -1.051 -3.547
C 0.673 0.754 1.549
C -1.799 1.439 0.041

Bonds of each atom but hydrogen, with their lengths:
C2: H20 1.079, H21 1.079, C24 1.331
O5: C15 1.409, C23 1.412
C6: H9 1.091, C13 1.550, H30 1.088, C32 1.543
C13: C6 1.550, H14 1.088, C19 1.552, C26 1.486
C15: H1 1.095, O5 1.409, H7 1.086, H8 1.093
C19: H3 1.088, C13 1.552, H22 1.091, C32 1.544
C23: O5 1.412, H10 1.098, H18 1.096, C33 1.520
C24: C2 1.331, H17 1.085, C33 1.500
C25: H4 1.089, H11 1.087, O27 1.430, C34 1.496
C26: C13 1.486, H29 1.087, C34 1.339
O27: C25 1.430, C33 1.412
C32: C6 1.543, H12 1.089, H16 1.086, C19 1.544
C33: C23 1.520, C24 1.500, O27 1.412, H31 1.097
C34: C25 1.496, C26 1.339, H28 1.085

Double bonds: C2=C24, C26=C34

SMILES: C=C[C@@H](COC)OC/C=C\C1CCC1

Atoms in the order of the SMILES: C2, C24, C33, C23, O5, C15, O27, C25, C34, C26, C13, C19, C32, C6

29
C12H11F3O3
H -2.267 1.030 -1.366
O 4.090 -0.540 0.291
H -0.749 -2.961 -1.663
C -1.430 0.347 -1.376
C -3.049 -1.514 -1.712
H 3.005 0.125 -1.859
H -0.283 -0.319 2.048
C 2.998 -0.073 0.221
F -3.900 -0.912 -0.871
C -0.134 0.827 -1.229
O 2.185 -0.115 1.350
C -1.647 -1.018 -1.527
H 1.552 -2.103 -1.405
H -0.132 2.416 3.445
O 1.510 2.033 1.201
F -3.499 -1.273 -2.951
C -0.677 1.621 2.942
C 0.717 -1.414 -1.398
H -1.148 2.048 2.060
C -0.575 -1.902 -1.543
F -3.151 -2.830 -1.507
C 2.359 0.452 -1.047
H 2.375 1.538 -1.007
H -1.457 1.260 3.609
H 0.036 1.886 -1.094
C 0.251 0.485 2.559
C 0.950 -0.049 -1.236
C 1.344 0.929 1.635
H 0.724 0.028 3.429

Bonds of each atom but hydrogen, with their lengths:
O2: C8 1.190
C4: H1 1.080, C10 1.390, C12 1.390
C5: F9 1.339, C12 1.499, F16 1.340, F21 1.336
C8: O2 1.190, O11 1.392, C22 1.514
F9: C5 1.339
C10: C4 1.390, H25 1.081, C27 1.394
O11: C8 1.392, C28 1.371
C12: C4 1.390, C5 1.499, C20 1.390
O15: C28 1.198
F16: C5 1.340
C17: H14 1.087, H19 1.087, H24 1.088, C26 1.516
C18: H13 1.083, C20 1.389, C27 1.394
C20: H3 1.080, C12 1.390, C18 1.389
F21: C5 1.336
C22: H6 1.088, C8 1.514, H23 1.087, C27 1.507
C26: H7 1.092, C17 1.516, C28 1.499, H29 1.091
C27: C10 1.394, C18 1.394, C22 1.507
C28: O11 1.371, O15 1.198, C26 1.499

Double bonds: O2=C8, O15=C28
Aromatic bonds: C4:C10, C4:C12, C10:C27, C12:C20, C18:C20, C18:C27

SMILES: CCC(=O)OC(=O)Cc1ccc(C(F)(F)F)cc1

Atoms in the order of the SMILES: C17, C26, C28, O15, O11, C8, O2, C22, C27, C18, C20, C12, C5, F16, F9, F21, C4, C10

23
C9H10O4
H 0.466 -2.109 2.320
C 0.179 -1.442 0.295
H 1.430 1.974 -3.311
O 2.154 -0.455 1.197
H 2.736 -0.737 -1.558
H 0.383 -2.413 -0.166
C -1.543 -2.398 1.782
C 1.422 0.851 -1.816
H -0.581 -0.968 -0.324
H -0.466 -0.643 2.181
O 1.917 1.187 -3.028
H -1.998 2.372 -0.375
H -0.767 3.426 0.348
C 1.457 -0.642 0.225
C 1.908 -0.188 -1.128
O -0.021 2.689 -2.064
C -0.308 -1.623 1.728
C -1.151 2.411 0.302
C 0.352 1.778 -1.361
H -3.462 -3.606 1.817
H -1.426 2.058 1.289
C -2.565 -3.039 1.795
O -0.119 1.517 -0.148

Bonds of each atom but hydrogen, with their lengths:
C2: H6 1.094, H9 1.089, C14 1.509, C17 1.524
O4: C14 1.211
C7: C17 1.459, C22 1.206
C8: O11 1.352, C15 1.338, C19 1.487
O11: H3 0.968, C8 1.352
C14: C2 1.509, O4 1.211, C15 1.497
C15: H5 1.083, C8 1.338, C14 1.497
O16: C19 1.210
C17: H1 1.089, C2 1.524, C7 1.459, H10 1.091
C18: H12 1.085, H13 1.086, H21 1.084, O23 1.438
C19: C8 1.487, O16 1.210, O23 1.327
C22: C7 1.206, H20 1.061
O23: C18 1.438, C19 1.327

Double bonds: O4=C14, C8=C15, O16=C19
Triple bond: C7#C22

SMILES: C#CCCC(=O)/C=C(/O)C(=O)OC

Atoms in the order of the SMILES: C22, C7, C17, C2, C14, O4, C15, C8, O11, C19, O16, O23, C18

18
C5H7F3O2S
O 1.504 -0.839 -0.592
F 3.348 -1.065 0.635
C 0.575 -1.128 0.466
H -3.119 -0.829 -1.104
H -0.135 -1.820 0.016
H -2.484 1.435 -1.233
F 2.476 0.884 0.431
S -0.600 0.226 2.495
C -0.691 1.030 -0.126
O -2.204 -0.604 -0.933
H -0.089 0.937 -1.029
H 1.084 -1.605 1.299
H -0.617 2.049 0.248
C 2.658 -0.284 -0.200
F 3.397 -0.065 -1.272
C -2.143 0.737 -0.465
H -2.755 0.864 0.431
C -0.203 0.079 0.933

Bonds of each atom but hydrogen, with their lengths:
O1: C3 1.437, C14 1.339
F2: C14 1.335
C3: O1 1.437, H5 1.089, H12 1.087, C18 1.510
F7: C14 1.340
S8: C18 1.618
C9: H11 1.089, H13 1.088, C16 1.520, C18 1.505
O10: H4 0.958, C16 1.422
C14: O1 1.339, F2 1.335, F7 1.340, F15 1.320
F15: C14 1.320
C16: H6 1.092, C9 1.520, O10 1.422, H17 1.092
C18: C3 1.510, S8 1.618, C9 1.505

Double bond: S8=C18

SMILES: OCCC(=S)COC(F)(F)F

Atoms in the order of the SMILES: O10, C16, C9, C18, S8, C3, O1, C14, F7, F2, F15